Electron affinities of radicals, calculated (isolated molecules, 298.15 K, machine-learned potential, ±0.5 kcal/mol):

radical: anion | electron affinity (kcal/mol)
- [C]#CCNC: [C-]#CCNC | 69.0
- C#CC[N]C: C#CC[N-]C | 22.1
- [NH]CCNCC(N)=O: [NH-]CCNCC(N)=O | 30.0
- NCC[N]CC(N)=O: NCC[N-]CC(N)=O | 36.3
- NCCN[CH]C(N)=O: NCCN[CH-]C(N)=O | 31.1
- [NH]C(=O)CNCCN: [NH-]C(=O)CNCCN | 72.9